## Computed bond dissociation enthalpy by substituent (gas phase, 298.15 K, ±0.5 kcal/mol)

substituent: molecule; product; bond dissociation enthalpy (kcal/mol)
- fluoro: Cc1cccc(C(=O)NCF)c1; Cc1cccc([C]=O)c1 + [NH]CF; 95.0
- chloro: Cc1cccc(C(=O)NCCl)c1; Cc1cccc([C]=O)c1 + [NH]CCl; 95.4
- nitro: Cc1cccc(C(=O)NC[N+](=O)[O-])c1; Cc1cccc([C]=O)c1 + [NH]C[N+](=O)[O-]; 95.7
- carbamoyl: Cc1cccc(C(=O)NCC(N)=O)c1; Cc1cccc([C]=O)c1 + [NH]CC(N)=O; 95.8
- bromo: Cc1cccc(C(=O)NCBr)c1; Cc1cccc([C]=O)c1 + [NH]CBr; 95.8
- H: CNC(=O)c1cccc(C)c1; C[NH] + Cc1cccc([C]=O)c1; 95.9
- cyano: Cc1cccc(C(=O)NCC#N)c1; Cc1cccc([C]=O)c1 + N#CC[NH]; 95.9
- methyl: CCNC(=O)c1cccc(C)c1; CC[NH] + Cc1cccc([C]=O)c1; 96.0
- ethyl: CCCNC(=O)c1cccc(C)c1; CCC[NH] + Cc1cccc([C]=O)c1; 96.1
- cyclopropyl: Cc1cccc(C(=O)NCC2CC2)c1; Cc1cccc([C]=O)c1 + [NH]CC1CC1; 96.1
- ethynyl: C#CCNC(=O)c1cccc(C)c1; C#CC[NH] + Cc1cccc([C]=O)c1; 96.1
- tert-butyl: Cc1cccc(C(=O)NCC(C)(C)C)c1; Cc1cccc([C]=O)c1 + CC(C)(C)C[NH]; 96.2
- isopropyl: Cc1cccc(C(=O)NCC(C)C)c1; Cc1cccc([C]=O)c1 + CC(C)C[NH]; 96.2
- mercapto: Cc1cccc(C(=O)NCS)c1; Cc1cccc([C]=O)c1 + [NH]CS; 96.3
- methylthio: CSCNC(=O)c1cccc(C)c1; CSC[NH] + Cc1cccc([C]=O)c1; 96.3
- vinyl: C=CCNC(=O)c1cccc(C)c1; C=CC[NH] + Cc1cccc([C]=O)c1; 96.3
- amino: Cc1cccc(C(=O)NCN)c1; Cc1cccc([C]=O)c1 + [NH]CN; 96.4
- hydroxymethyl: Cc1cccc(C(=O)NCCO)c1; Cc1cccc([C]=O)c1 + [NH]CCO; 96.4
- methoxy: COCNC(=O)c1cccc(C)c1; COC[NH] + Cc1cccc([C]=O)c1; 96.5
- dimethylamino: Cc1cccc(C(=O)NCN(C)C)c1; Cc1cccc([C]=O)c1 + CN(C)C[NH]; 96.6
- carboxy: Cc1cccc(C(=O)NCC(=O)O)c1; Cc1cccc([C]=O)c1 + [NH]CC(=O)O; 96.7
- phenyl: Cc1cccc(C(=O)NCc2ccccc2)c1; Cc1cccc([C]=O)c1 + [NH]Cc1ccccc1; 96.7
- methoxycarbonyl: COC(=O)CNC(=O)c1cccc(C)c1; COC(=O)C[NH] + Cc1cccc([C]=O)c1; 96.7
- trifluoromethyl: Cc1cccc(C(=O)NCC(F)(F)F)c1; Cc1cccc([C]=O)c1 + [NH]CC(F)(F)F; 96.8
- aminomethyl: Cc1cccc(C(=O)NCCN)c1; Cc1cccc([C]=O)c1 + [NH]CCN; 96.9
- formyl: Cc1cccc(C(=O)NCC=O)c1; Cc1cccc([C]=O)c1 + [NH]CC=O; 97.3
- acetyl: CC(=O)CNC(=O)c1cccc(C)c1; CC(=O)C[NH] + Cc1cccc([C]=O)c1; 97.4
- hydroxy: Cc1cccc(C(=O)NCO)c1; Cc1cccc([C]=O)c1 + [NH]CO; 97.5
- benzyl: Cc1cccc(C(=O)NCCc2ccccc2)c1; Cc1cccc([C]=O)c1 + [NH]CCc1ccccc1; 97.7
- methylsulfonyl: Cc1cccc(C(=O)NCS(C)(=O)=O)c1; Cc1cccc([C]=O)c1 + CS(=O)(=O)C[NH]; 98.0
- acetoxy: CC(=O)OCNC(=O)c1cccc(C)c1; CC(=O)OC[NH] + Cc1cccc([C]=O)c1; 98.4
- acetamido: CC(=O)NCNC(=O)c1cccc(C)c1; CC(=O)NC[NH] + Cc1cccc([C]=O)c1; 99.0

- methoxy: COc1cccc(S(=O)(=O)NCOC(C)=O)c1; COc1[c]c(S(=O)(=O)NCOC(C)=O)ccc1 + [H]; 111.8
- methylthio: CSc1cccc(S(=O)(=O)NCOC(C)=O)c1; CSc1[c]c(S(=O)(=O)NCOC(C)=O)ccc1 + [H]; 113.2
- carbamoyl: CC(=O)OCNS(=O)(=O)c1cccc(C(N)=O)c1; CC(=O)OCNS(=O)(=O)c1[c]c(C(N)=O)ccc1 + [H]; 113.2
- isopropyl: CC(=O)OCNS(=O)(=O)c1cccc(C(C)C)c1; CC(=O)OCNS(=O)(=O)c1[c]c(C(C)C)ccc1 + [H]; 113.2
- carboxy: CC(=O)OCNS(=O)(=O)c1cccc(C(=O)O)c1; CC(=O)OCNS(=O)(=O)c1[c]c(C(=O)O)ccc1 + [H]; 113.3
- dimethylamino: CC(=O)OCNS(=O)(=O)c1cccc(N(C)C)c1; CC(=O)OCNS(=O)(=O)c1[c]c(N(C)C)ccc1 + [H]; 113.7
- aminomethyl: CC(=O)OCNS(=O)(=O)c1cccc(CN)c1; CC(=O)OCNS(=O)(=O)c1[c]c(CN)ccc1 + [H]; 113.8
- acetyl: CC(=O)OCNS(=O)(=O)c1cccc(C(C)=O)c1; CC(=O)OCNS(=O)(=O)c1[c]c(C(C)=O)ccc1 + [H]; 113.9
- methyl: CC(=O)OCNS(=O)(=O)c1cccc(C)c1; CC(=O)OCNS(=O)(=O)c1[c]c(C)ccc1 + [H]; 114.0
- cyclopropyl: CC(=O)OCNS(=O)(=O)c1cccc(C2CC2)c1; CC(=O)OCNS(=O)(=O)c1[c]c(C2CC2)ccc1 + [H]; 114.2
- vinyl: C=Cc1cccc(S(=O)(=O)NCOC(C)=O)c1; C=Cc1[c]c(S(=O)(=O)NCOC(C)=O)ccc1 + [H]; 114.4
- ethyl: CCc1cccc(S(=O)(=O)NCOC(C)=O)c1; CCc1[c]c(S(=O)(=O)NCOC(C)=O)ccc1 + [H]; 114.7
- amino: CC(=O)OCNS(=O)(=O)c1cccc(N)c1; CC(=O)OCNS(=O)(=O)c1[c]c(N)ccc1 + [H]; 114.8
- hydroxymethyl: CC(=O)OCNS(=O)(=O)c1cccc(CO)c1; CC(=O)OCNS(=O)(=O)c1[c]c(CO)ccc1 + [H]; 114.9
- mercapto: CC(=O)OCNS(=O)(=O)c1cccc(S)c1; CC(=O)OCNS(=O)(=O)c1[c]c(S)ccc1 + [H]; 114.9
- H: CC(=O)OCNS(=O)(=O)c1ccccc1; CC(=O)OCNS(=O)(=O)c1[c]cccc1 + [H]; 115.1
- bromo: CC(=O)OCNS(=O)(=O)c1cccc(Br)c1; CC(=O)OCNS(=O)(=O)c1[c]c(Br)ccc1 + [H]; 115.5
- ethynyl: C#Cc1cccc(S(=O)(=O)NCOC(C)=O)c1; C#Cc1[c]c(S(=O)(=O)NCOC(C)=O)ccc1 + [H]; 115.7
- hydroxy: CC(=O)OCNS(=O)(=O)c1cccc(O)c1; CC(=O)OCNS(=O)(=O)c1[c]c(O)ccc1 + [H]; 115.7
- chloro: CC(=O)OCNS(=O)(=O)c1cccc(Cl)c1; CC(=O)OCNS(=O)(=O)c1[c]c(Cl)ccc1 + [H]; 116.2
- cyano: CC(=O)OCNS(=O)(=O)c1cccc(C#N)c1; CC(=O)OCNS(=O)(=O)c1[c]c(C#N)ccc1 + [H]; 116.3
- formyl: CC(=O)OCNS(=O)(=O)c1cccc(C=O)c1; CC(=O)OCNS(=O)(=O)c1[c]c(C=O)ccc1 + [H]; 116.8
- nitro: CC(=O)OCNS(=O)(=O)c1cccc([N+](=O)[O-])c1; CC(=O)OCNS(=O)(=O)c1[c]c([N+](=O)[O-])ccc1 + [H]; 116.9
- fluoro: CC(=O)OCNS(=O)(=O)c1cccc(F)c1; CC(=O)OCNS(=O)(=O)c1[c]c(F)ccc1 + [H]; 116.9

- silyl: CC(=O)OC([SiH3])CC(C)C; [CH2]C(=O)OC([SiH3])CC(C)C + [H]; 98.5
- H: CC(=O)OCCC(C)C; [CH2]C(=O)OCCC(C)C + [H]; 98.5
- isopropenyl: C=C(C)C(CC(C)C)OC(C)=O; [CH2]C(=O)OC(CC(C)C)C(=C)C + [H]; 98.5
- 4-pyridyl: CC(=O)OC(CC(C)C)c1ccncc1; [CH2]C(=O)OC(CC(C)C)c1ccncc1 + [H]; 98.5
- isopropyl: CC(=O)OC(CC(C)C)C(C)C; [CH2]C(=O)OC(CC(C)C)C(C)C + [H]; 98.5
- propynyl: CC#CC(CC(C)C)OC(C)=O; [CH2]C(=O)OC(C#CC)CC(C)C + [H]; 98.5
- methylthio: CSC(CC(C)C)OC(C)=O; [CH2]C(=O)OC(CC(C)C)SC + [H]; 98.5